Conformers, computed (gas phase, atoms numbered as in the SMILES, hydrogens last, ±0.4 kJ/mol)

**COC(=O)CC(=C=O)C(C)C**

conformer: shape | ΔE (kJ/mol)
1: C1-O2-C3-O4 -1°; O2-C3-C5-C6 169°; C3-C5-C6-C7 115°; C5-C6-C9-C10 -62° | 0.0
2: C1-O2-C3-O4 1°; O2-C3-C5-C6 -174°; C3-C5-C6-C7 -112°; C5-C6-C9-C10 65° | 0.0
3: C1-O2-C3-O4 1°; O2-C3-C5-C6 -147°; C3-C5-C6-C7 -96°; C5-C6-C9-C10 -56° | 3.8
4: C1-O2-C3-O4 1°; O2-C3-C5-C6 49°; C3-C5-C6-C7 -104°; C5-C6-C9-C10 -58° | 4.0

**CCOB(O)c1nncc(O[C@](Cl)(CC)NC)n1**

1: C1-C2-O3-B4 -87°; C2-O3-B4-O5 179°; O3-B4-O5-H24 179°; O3-B4-C6-N7 -178°; C9-C10-O11-C12 178°; hydrogen bond O5-H···N7 2.13 Å; hydrogen bond N16-H···N18 2.28 Å | 0.0
2: C1-C2-O3-B4 102°; C2-O3-B4-O5 177°; O3-B4-O5-H24 0°; O3-B4-C6-N7 -39°; C9-C10-O11-C12 177°; hydrogen bond N16-H···N18 2.21 Å | 2.2
3: C1-C2-O3-B4 -157°; C2-O3-B4-O5 178°; O3-B4-O5-H24 -2°; O3-B4-C6-N7 130°; C9-C10-O11-C12 -167° | 10.4
4: C1-C2-O3-B4 175°; C2-O3-B4-O5 0°; O3-B4-O5-H24 0°; O3-B4-C6-N7 -2°; C9-C10-O11-C12 179° | 15.6
5: C1-C2-O3-B4 -180°; C2-O3-B4-O5 1°; O3-B4-O5-H24 0°; O3-B4-C6-N7 20°; C9-C10-O11-C12 -171° | 22.3

**COC[C@H](CN)Cc1ccncc1**

1: C1-O2-C3-C4 179°; O2-C3-C4-C5 -172°; C3-C4-C5-N6 67°; C4-C5-N6-H22 70°; C3-C4-C7-C8 -169° | 0.0
2: C1-O2-C3-C4 178°; O2-C3-C4-C5 -65°; C3-C4-C5-N6 178°; C4-C5-N6-H22 -66°; C3-C4-C7-C8 62° | 0.0
3: C1-O2-C3-C4 -177°; O2-C3-C4-C5 68°; C3-C4-C5-N6 65°; C4-C5-N6-H22 -168°; C3-C4-C7-C8 -168° | 0.1
4: C1-O2-C3-C4 -179°; O2-C3-C4-C5 -65°; C3-C4-C5-N6 169°; C4-C5-N6-H22 -72°; C3-C4-C7-C8 -69° | 0.3
5: C1-O2-C3-C4 180°; O2-C3-C4-C5 180°; C3-C4-C5-N6 170°; C4-C5-N6-H22 73°; C3-C4-C7-C8 60° | 0.6

**CC(=O)N[C@H]1C[C@]2(C(=O)NC3(C(N)=O)CC3)CCC[C@@H]2S1**

1: C1-C2-N4-C5 -171°; C2-N4-C5-C6 48°; C6-C7-C8-O9 110°; C7-C8-N10-C11 -168°; C8-N10-C11-C12 -99°; hydrogen bond N13-H···O3 2.03 Å | 0.0
2: C1-C2-N4-C5 177°; C2-N4-C5-C6 177°; C6-C7-C8-O9 -24°; C7-C8-N10-C11 -172°; C8-N10-C11-C12 79°; hydrogen bond N4-H···O9 2.01 Å | 8.1
3: C1-C2-N4-C5 -177°; C2-N4-C5-C6 -57°; C6-C7-C8-O9 -139°; C7-C8-N10-C11 178°; C8-N10-C11-C12 -73°; hydrogen bond N10-H···O3 2.03 Å; hydrogen bond N13-H···O9 1.95 Å | 17.2
4: C1-C2-N4-C5 179°; C2-N4-C5-C6 132°; C6-C7-C8-O9 -111°; C7-C8-N10-C11 178°; C8-N10-C11-C12 76°; hydrogen bond N13-H···O9 2.01 Å | 19.5
5: C1-C2-N4-C5 177°; C2-N4-C5-C6 132°; C6-C7-C8-O9 -121°; C7-C8-N10-C11 -180°; C8-N10-C11-C12 -74°; hydrogen bond N13-H···O9 2.00 Å | 19.7